Calculated positions (Å), displacements from the relaxed shape (Å), forces (eV/Å, ±0.009) and work on the way back, half of force times distance (eV), a distorted molecule. Atoms in the order of the SMILES, hydrogens last

**C=C/C=C\N[C@@H](C=C)CC(C)=O**

atom x y z dx dy dz Fx Fy Fz work
C1 0.660 4.329 -1.521 -0.002 0.009 0.012 0.319 1.862 -1.041 -0.002
C2 0.334 3.174 -1.019 0.008 0.040 -0.015 -0.380 -2.641 1.010 0.062
C3 -0.960 2.544 -1.153 0.026 0.011 -0.025 -1.001 0.322 0.231 0.014
C4 -1.383 1.398 -0.583 -0.030 0.042 0.003 2.030 -1.438 0.939 0.059
N5 -0.572 0.524 0.248 0.015 -0.024 0.008 -2.601 2.046 -0.515 0.046
C6 -0.832 -0.872 0.247 0.025 0.013 0.043 -1.083 -0.517 -2.260 0.065
C7 -0.439 -1.523 -1.098 -0.002 0.007 -0.008 0.851 0.880 1.820 0.005
C8 -1.288 -2.101 -1.901 0.003 0.037 0.011 -0.544 -1.362 -1.614 0.035
C9 -0.249 -1.563 1.412 -0.031 -0.009 -0.005 1.391 0.635 1.781 0.029
C10 1.282 -1.461 1.515 -0.006 -0.022 0.011 0.918 1.401 -1.609 0.027
C11 1.958 -2.255 2.571 0.006 0.008 -0.004 -0.010 -1.737 -0.083 0.007
O12 1.966 -0.725 0.770 0.035 -0.007 0.001 -1.594 -1.337 1.280 0.023
H13 -0.072 4.902 -2.083 -0.017 -0.003 0.010 0.161 0.067 0.058 0.001
H14 1.662 4.709 -1.438 0.006 -0.016 -0.022 0.083 0.199 0.045 0.002
H15 1.066 2.583 -0.480 -0.017 -0.009 -0.030 0.222 0.170 0.016 0.003
H16 -1.727 3.130 -1.654 0.006 0.054 0.037 0.094 -0.154 -0.099 0.006
H17 -2.360 0.994 -0.732 0.000 0.005 0.012 -0.571 0.094 -0.111 0.000
H18 0.371 0.710 0.183 -0.034 -0.025 -0.032 2.307 0.514 -0.100 0.044
H19 -1.912 -0.966 0.320 0.027 0.038 0.019 -0.315 -0.189 0.026 0.008
H20 0.612 -1.447 -1.343 0.000 0.006 0.004 0.063 -0.023 -0.085 0.000
H21 -2.335 -2.217 -1.680 0.010 -0.009 -0.006 -0.237 0.133 0.176 0.002
H22 -0.954 -2.594 -2.828 0.009 -0.017 0.015 -0.165 0.456 0.451 0.001
H23 -0.640 -1.113 2.361 -0.017 -0.004 0.030 0.265 -0.247 -0.651 0.012
H24 -0.516 -2.600 1.451 -0.034 0.013 0.010 -0.181 -0.667 -0.118 0.002
H25 1.831 -3.368 2.406 0.025 -0.045 0.043 0.104 1.159 -0.096 0.027
H26 1.493 -2.092 3.524 0.000 -0.031 -0.018 -0.223 0.270 0.581 0.009
H27 3.014 -2.031 2.616 0.001 0.007 0.006 0.098 0.103 -0.032 0.000

Sum of the work: 0.487 eV. Energy above the relaxed shape: 0.487 eV